Calculated enthalpies of homolysis (isolated molecules, 298.15 K, some bonds left out, machine-learned potential, ±0.6 kcal/mol):

CC(=O)OC1CCC(=O)C(C(=O)O)C1

bond: radicals formed, enthalpy of homolysis (kcal/mol)
- O-H: CC(=O)OC1CCC(=O)C(C([O])=O)C1 + [H], 109.4
- C-O: CC(=O)OC1CCC(=O)C([C]=O)C1 + [OH], 108.6
- C-O: C[C]=O + [O]C1CCC(=O)C(C(=O)O)C1, 101.4
- C-H: CC(=O)OC1[CH]C(C(=O)O)C(=O)CC1 + [H], 100.7
- C-H: CC(=O)O[C]1CCC(=O)C(C(=O)O)C1 + [H], 100.3
- C-H: CC(=O)OC1[CH]CC(=O)C(C(=O)O)C1 + [H], 100.0
- C-H: [CH2]C(=O)OC1CCC(=O)C(C(=O)O)C1 + [H], 99.8
- C-C: [CH3] + O=[C]OC1CCC(=O)C(C(=O)O)C1, 94.4
- C-H: CC(=O)OC1C[CH]C(=O)C(C(=O)O)C1 + [H], 92.4
- C-O: CC([O])=O + O=C(O)C1C[CH]CCC1=O, 90.4
- C-H: CC(=O)OC1CCC(=O)[C](C(=O)O)C1 + [H], 86.6
- C-C: CC(=O)OC1C[CH]C(=O)CC1 + O=[C]O, 82.5

CC(C)c1ccc2cc(F)oc2c1

- C-F: CC(C)c1ccc2c[c]oc2c1 + [F], 131.3
- C-H: CC(C)c1ccc2[c]c(F)oc2c1 + [H], 122.0
- C-H: CC(C)c1[c]c2oc(F)cc2cc1 + [H], 114.7
- C-H: CC(C)c1c[c]c2cc(F)oc2c1 + [H], 113.4
- C-H: CC(C)c1[c]cc2cc(F)oc2c1 + [H], 112.5
- C-H: [CH2]C(C)c1ccc2cc(F)oc2c1 + [H], 101.5
- C-C: C[CH]C + Fc1cc2cc[c]cc2o1, 101.1
- C-H: C[C](C)c1ccc2cc(F)oc2c1 + [H], 86.4
- C-C: [CH3] + C[CH]c1ccc2cc(F)oc2c1, 75.7

CC(=O)NCCCCCCl

- N-H: CC(=O)[N]CCCCCCl + [H], 107.5
- C-H: [CH2]C(=O)NCCCCCCl + [H], 99.1
- C-H: CC(=O)NCC[CH]CCCl + [H], 98.8
- C-H: CC(=O)NC[CH]CCCCl + [H], 98.6
- C-H: CC(=O)NCCCC[CH]Cl + [H], 97.8
- C-N: C[C]=O + [NH]CCCCCCl, 97.2
- C-N: CC([NH])=O + [CH2]CCCCCl, 97.0
- C-H: CC(=O)NCCC[CH]CCl + [H], 96.8
- C-H: CC(=O)N[CH]CCCCCl + [H], 94.4
- C-C: [CH2]CNC(C)=O + [CH2]CCCl, 91.3
- C-C: [CH2]CCNC(C)=O + [CH2]CCl, 90.2
- C-C: [CH2]CCCNC(C)=O + [CH2]Cl, 89.8
- C-C: [CH3] + O=[C]NCCCCCCl, 88.6
- C-Cl: [CH2]CCCCNC(C)=O + [Cl], 86.2
- C-C: [CH2]NC(C)=O + [CH2]CCCCl, 84.3

CC(=O)OCC(=O)Nc1cccc([N+](=O)[O-])c1

- C-H: CC(=O)OCC(=O)Nc1cc[c]c([N+](=O)[O-])c1 + [H], 116.2
- C-H: CC(=O)OCC(=O)Nc1[c]c([N+](=O)[O-])ccc1 + [H], 116.0
- C-H: CC(=O)OCC(=O)Nc1[c]ccc([N+](=O)[O-])c1 + [H], 113.8
- C-H: CC(=O)OCC(=O)Nc1c[c]cc([N+](=O)[O-])c1 + [H], 113.4
- C-N: CC(=O)OCC([NH])=O + O=[N+]([O-])c1c[c]ccc1, 112.2
- C-H: [CH2]C(=O)OCC(=O)Nc1cccc([N+](=O)[O-])c1 + [H], 99.1
- C-O: C[C]=O + [O]CC(=O)Nc1cccc([N+](=O)[O-])c1, 98.2
- N-H: CC(=O)OCC(=O)[N]c1cccc([N+](=O)[O-])c1 + [H], 97.8
- C-C: [CH3] + O=[C]OCC(=O)Nc1cccc([N+](=O)[O-])c1, 95.8
- C-H: CC(=O)O[CH]C(=O)Nc1cccc([N+](=O)[O-])c1 + [H], 92.2
- C-C: [CH2]OC(C)=O + O=[C]Nc1cccc([N+](=O)[O-])c1, 87.0
- C-N: CC(=O)OC[C]=O + [NH]c1cccc([N+](=O)[O-])c1, 86.4
- C-O: CC([O])=O + [CH2]C(=O)Nc1cccc([N+](=O)[O-])c1, 84.0
- C-N: CC(=O)OCC(=O)Nc1c[c]ccc1 + O=[N+][O-], 73.4

CC(=O)NC1(NC(C)=O)CCCC(Cl)C1

- C-H: CC(=O)NC1(NC(C)=O)[CH]CCC(Cl)C1 + [H], 101.0
- C-H: CC(=O)NC1(NC(C)=O)C[CH]CC(Cl)C1 + [H], 98.7
- C-H: CC(=O)NC1(NC(C)=O)[CH]C(Cl)CCC1 + [H], 98.3
- C-H: [CH2]C(=O)NC1(NC(C)=O)CCCC(Cl)C1 + [H], 98.2
- C-H: CC(=O)NC1(NC(C)=O)CC[CH]C(Cl)C1 + [H], 97.9
- C-N: C[C]=O + CC(=O)NC1([NH])CCCC(Cl)C1, 96.0
- C-H: CC(=O)NC1(NC(C)=O)CCC[C](Cl)C1 + [H], 95.9
- C-N: CC([NH])=O + CC(=O)N[C]1CCCC(Cl)C1, 93.9
- C-C: [CH3] + CC(=O)NC1(N[C]=O)CCCC(Cl)C1, 88.7
- C-Cl: CC(=O)NC1(NC(C)=O)C[CH]CCC1 + [Cl], 85.7

CC(=O)C(C)=NO

- C-C: CC(=O)[C]=NO + [CH3], 100.4
- C-H: [CH2]C(=O)C(C)=NO + [H], 96.2
- C-C: C[C]=O + C[C]=NO, 90.4
- C-H: [CH2]C(=NO)C(C)=O + [H], 90.3
- C-C: [CH3] + CC([C]=O)=NO, 87.7
- O-H: CC(=O)C(C)=N[O] + [H], 83.4
- N-O: CC(=[N])C(C)=O + [OH], 62.9